## Proton affinities, computed (isolated molecules, 298.15 K, machine-learned potential, ±2 kJ/mol)

### CC(S)Cl

ion formed,atom,proton affinity (kJ/mol)
CC([SH2+])Cl,S,761

### COC(C)(CC(C)=O)OC

ion formed,atom,proton affinity (kJ/mol)
COC(C)(CC(C)=O)[OH+]C,O,895
COC(C)(CC(C)=[OH+])OC,O,894

### COC(=O)C1CC(C)CO1

ion formed,atom,proton affinity (kJ/mol)
COC(=[OH+])C1CC(C)CO1,O,873
COC(=O)C1CC(C)C[OH+]1,O,867
C[OH+]C(=O)C1CC(C)CO1,O,799

### CC(=O)C(N)C(=O)NC[N+](=O)[O-]

ion formed,atom,proton affinity (kJ/mol)
CC(=O)C([NH3+])C(=O)NC[N+](=O)[O-],N,893
CC(=O)C(N)C(=[OH+])NC[N+](=O)[O-],O,864

### O=C1CCC(Cl)CC1CO

ion formed,atom,proton affinity (kJ/mol)
OCC1CC(Cl)CCC1=[OH+],O,828

### CCNC(=O)CC(C)C

ion formed,atom,proton affinity (kJ/mol)
CCNC(=[OH+])CC(C)C,O,913

### N#CCC=Cc1cccc(Br)c1

ion formed,atom,proton affinity (kJ/mol)
[NH+]#CCC=Cc1cccc(Br)c1,N,794

### C#CCNCN(C)C

ion formed,atom,proton affinity (kJ/mol)
C#CCNC[NH+](C)C,N,979
C#CC[NH2+]CN(C)C,N,932

### N#Cc1cc([N+](=O)[O-])no1

ion formed,atom,proton affinity (kJ/mol)
N#Cc1cc([N+](=O)[O-])[nH+]o1,N,731
[NH+]#Cc1cc([N+](=O)[O-])no1,N,705

### CNC12CCNCCC1CC2

ion formed,atom,proton affinity (kJ/mol)
C[NH2+]C12CCNCCC1CC2,N,1012

### FC(F)(F)OCCCCl

ion formed,atom,proton affinity (kJ/mol)
FC(F)(F)[OH+]CCCCl,O,732

### FC(F)(F)c1ccc(C2OCOO2)cc1

ion formed,atom,proton affinity (kJ/mol)
FC(F)(F)c1ccc(C2OC[OH+]O2)cc1,O,729